Reaction enthalpies from bond strengths, calculated (gas phase, 298.15 K, bond dissociation enthalpies in kJ/mol, ±2 kJ/mol)

CC#CCCOC(C)=O + OO (hydrogen peroxide) → O (water) + CC#CC(O)COC(C)=O
Broken: H-C in CC#CCCOC(C)=O 374.1, O-O in OO (hydrogen peroxide) 209.5
Formed: H-O in O (water) 496.4, C-O in CC#CC(O)COC(C)=O 349.4
ΔH = 583.6 - 845.8 = -262.2 kJ/mol